## Electron affinities of radicals (computed, gas phase, 298.15 K, from a machine-learned potential, ±2 kJ/mol)

radical: anion, electron affinity (kJ/mol)
- O=C([CH]S)OO: O=C([CH-]S)OO, 211.2
- C#CCOOC([CH2])=O: C#CCOOC([CH2-])=O, 212.1
- O=C(O)[CH]CC(=O)OO: O=C(O)[CH-]CC(=O)OO, 219.4
- [CH2]C(=O)OOCCO: [CH2-]C(=O)OOCCO, 233.5
- [CH2]C(=O)OOCCC#N: [CH2-]C(=O)OOCCC#N, 238.4
- CC(=O)OOCC[O]: CC(=O)OOCC[O-], 249.8
- [CH2]C(=O)OOCB(O)O: [CH2-]C(=O)OOCB(O)O, 254.6
- [CH2]C(=O)OOCC(N)=O: [CH2-]C(=O)OOCC(N)=O, 255.8
- O=C(C[S])OO: O=C(C[S-])OO, 262.0
- [O]OC(=O)CS: O=C(CS)O[O-], 271.2
- CC(=O)OOC(=O)C[S]: CC(=O)OOC(=O)C[S-], 276.8
- CC(=O)OOC(=O)C[O]: CC(=O)OOC(=O)C[O-], 278.1
- O=C(O)C[CH]C(=O)OO: O=C(O)C[CH-]C(=O)OO, 283.7
- [O]OC(=O)CCC(=O)O: O=C(O)CCC(=O)O[O-], 296.6
- [O]OC(=O)C[N+](=O)[O-]: O=C(C[N+](=O)[O-])O[O-], 314.8
- CC(=O)OOCB([O])O: CC(=O)OOCB([O-])O, 334.8
- CC(=O)OOCC([NH])=O: CC(=O)OOCC([NH-])=O, 336.1
- [C]#CCOOC(C)=O: [C-]#CCOOC(C)=O, 346.8
- [O]C(=O)CCC(=O)OO: O=C([O-])CCC(=O)OO, 409.9